# Calculated proton affinities (isolated molecules, 298.15 K, ±0.6 kcal/mol)

## CC(=O)OCS(=O)(=O)NCC(=O)O

| ion formed | atom | proton affinity (kcal/mol) |
| --- | --- | --- |
| CC(=[OH+])OCS(=O)(=O)NCC(=O)O | O | 205.5 |
| CC(=O)OCS(=O)(=O)NCC(O)=[OH+] | O | 202.9 |
| CC(=O)OCS(=O)(=[OH+])NCC(=O)O | O | 201.8 |
| CC(=O)[OH+]CS(=O)(=O)NCC(=O)O | O | 190.6 |

## CC(=O)OCS(=O)(=O)NCC(F)(F)F

| ion formed | atom | proton affinity (kcal/mol) |
| --- | --- | --- |
| CC(=[OH+])OCS(=O)(=O)NCC(F)(F)F | O | 197.1 |
| CC(=O)OCS(=O)(=[OH+])NCC(F)(F)F | O | 195.7 |